Computed positions (Å) and forces (kcal/mol/Å, ±0.2), distorted molecules. Atoms in the order of the SMILES, hydrogens last

C=CC[C@@H]1N[C@H]1c1cccs1

Energy above the relaxed shape: 174.5 kcal/mol

atom  x (Å)   y (Å)   z (Å)   Fx (kcal/mol/Å)  Fy (kcal/mol/Å)  Fz (kcal/mol/Å)
C1    -2.235  1.063   0.979   -256.6           -152.4           -10.3
C2    -2.904  -0.009  0.518   -71.1            -38.2            8.8
C3    -2.335  -1.169  -0.359  51.7             49.0             155.3
C4    -0.942  -0.661  -0.544  -22.2            -49.0            -114.2
N5    -0.022  -2.010  -0.814  15.2             48.2             -7.5
C6    0.171   -0.931  0.201   48.0             -75.9            135.6
C7    1.377   -0.118  0.217   49.9             56.7             -58.0
C8    1.685   1.242   -0.366  -146.9           -297.4           105.2
C9    2.851   1.546   -0.150  71.5             181.4            -44.7
C10   3.760   0.871   0.302   124.9            -211.3           83.7
S11   2.911   -0.819  0.532   18.1             36.8             20.2
H12   -2.749  1.785   1.388   -70.5            74.5             63.1
H13   -1.407  1.325   0.868   300.3            68.8             -55.7
H14   -4.054  -0.286  0.882   67.2             33.2             -22.2
H15   -2.303  -2.032  0.439   -3.7             23.4             -52.0
H16   -2.832  -1.289  -1.237  -34.2            -18.2            -51.5
H17   -0.729  0.034   -1.356  -14.1            3.0              4.0
H18   0.728   -1.745  -1.477  -17.0            -6.6             -4.4
H19   0.046   -1.458  1.255   -2.5             32.2             -42.5
H20   0.947   1.630   -0.744  -162.7           116.5            -88.3
H21   2.841   2.492   -0.434  49.3             112.7            -25.6
H22   4.816   0.832   0.432   5.3              12.5             1.0

CN(/C=C/c1ccncc1)CC(F)(F)F

Energy above the relaxed shape: 12.2 kcal/mol

atom  x (Å)   y (Å)   z (Å)   Fx (kcal/mol/Å)  Fy (kcal/mol/Å)  Fz (kcal/mol/Å)
C1    -1.754  -1.967  -0.728  -28.2            31.9             -10.6
N2    -0.369  -1.662  -0.922  9.9              11.0             30.5
C3    0.189   -0.661  -0.154  4.4              -4.0             -21.7
C4    -0.453  0.118   0.711   -38.3            6.5              28.7
C5    0.156   1.150   1.537   43.6             -19.8            -23.9
C6    -0.550  2.063   2.230   -84.5            21.0             13.0
C7    0.000   3.052   2.995   18.4             11.3             10.7
N8    1.308   3.179   3.121   34.6             14.3             1.2
C9    2.101   2.352   2.412   -32.0            -17.3            2.8
C10   1.534   1.324   1.641   61.7             -20.0            -10.7
C11   0.327   -2.072  -2.081  -50.4            -38.4            -28.0
C12   -0.037  -1.230  -3.324  36.1             4.0              48.7
F13   0.420   0.028   -3.112  -9.7             -2.0             -7.3
F14   -1.313  -1.185  -3.587  -25.5            4.2              -1.3
F15   0.583   -1.715  -4.358  16.5             -10.2            -35.1
H16   -2.034  -2.823  -1.306  0.0              -14.2            -4.4
H17   -1.999  -2.117  0.325   6.2              -2.9             -2.0
H18   -2.434  -1.129  -1.092  17.5             -17.1            9.2
H19   1.227   -0.475  -0.379  3.5              -1.3             1.0
H20   -1.535  -0.007  0.912   16.6             -0.3             -8.8
H21   -1.648  2.062   2.192   8.6              -5.3             -2.2
H22   -0.583  3.789   3.551   -2.1             -9.4             -5.4
H23   3.182   2.440   2.538   -9.2             1.9              -2.5
H24   2.265   0.599   1.150   -26.7            24.4             13.9
H25   0.004   -3.141  -2.311  13.0             28.1             2.0
H26   1.385   -2.054  -1.951  16.2             3.5              2.2